**Computed enthalpies of isomers of C5H9NO2 (isolated molecules, 298.15 K, ±0.8 kJ/mol)**

| isomer | enthalpy above the lowest of these (kJ/mol) |
| --- | --- |
| COC/N=C\CC=O | 13 |
| COC/N=C/CC=O | 0 |